## Reaction energies (calculated, isolated molecules, 298.15 K, ±0.5 to 1.3 kcal/mol)

{"reaction": "CS(=O)(=O)c1cscc1C1CC1 + ClCl (chlorine) = O=S(=O)(CCl)c1cscc1C1CC1 + Cl (hydrogen chloride)", "type": "chlorination of a saturated carbon", "delta_h_kcal_per_mol": -23.5, "delta_g_kcal_per_mol": -22.7}
{"reaction": "CS(=O)(=O)c1cscc1C1CC1 + ClCl (chlorine) = CS(=O)(=O)c1csc(Cl)c1C1CC1 + Cl (hydrogen chloride)", "type": "chlorination of the aromatic ring", "delta_h_kcal_per_mol": -23.3, "delta_g_kcal_per_mol": -22.7}
{"reaction": "CS(=O)(=O)c1cscc1C1CC1 + O[N+](=O)[O-] (nitric acid) = CS(=O)(=O)c1csc([N+](=O)[O-])c1C1CC1 + O (water)", "type": "nitration of the aromatic ring with nitric acid", "delta_h_kcal_per_mol": -21.2, "delta_g_kcal_per_mol": -19.6}
{"reaction": "CS(=O)(=O)c1cscc1C1CC1 + ClCl (chlorine) = CS(=O)(=O)c1c(C2CC2)csc1Cl + Cl (hydrogen chloride)", "type": "chlorination of the aromatic ring", "delta_h_kcal_per_mol": -21.0, "delta_g_kcal_per_mol": -20.4}
{"reaction": "CS(=O)(=O)c1cscc1C1CC1 + [H][H] (hydrogen) = CC(C)c1cscc1S(C)(=O)=O", "type": "opening of the three-membered ring with hydrogen", "delta_h_kcal_per_mol": -36.4, "delta_g_kcal_per_mol": -28.3}
{"reaction": "CS(=O)(=O)c1cscc1C1CC1 + ClCl (chlorine) = CS(=O)(=O)c1cscc1C1CC1Cl + Cl (hydrogen chloride)", "type": "chlorination of a saturated carbon", "delta_h_kcal_per_mol": -28.3, "delta_g_kcal_per_mol": -27.6}
{"reaction": "CS(=O)(=O)c1cscc1C1CC1 + O[N+](=O)[O-] (nitric acid) = CS(=O)(=O)c1c(C2CC2)csc1[N+](=O)[O-] + O (water)", "type": "nitration of the aromatic ring with nitric acid", "delta_h_kcal_per_mol": -17.3, "delta_g_kcal_per_mol": -15.7}
{"reaction": "CS(=O)(=O)c1cscc1C1CC1 + [H][H] (hydrogen) = CCCc1cscc1S(C)(=O)=O", "type": "opening of the three-membered ring with hydrogen", "delta_h_kcal_per_mol": -35.7, "delta_g_kcal_per_mol": -28.0}
{"reaction": "C#CCCC(=O)Br + [H][H] (hydrogen) = C=CCCC(=O)Br", "type": "hydrogenation of the C#C bond to C=C", "delta_h_kcal_per_mol": -40.5, "delta_g_kcal_per_mol": -31.7}
{"reaction": "C#CCCC(=O)Br + C (methane) = C#C (acetylene) + CCCC(=O)Br", "type": "exchange of groups with methane", "delta_h_kcal_per_mol": 6.1, "delta_g_kcal_per_mol": 6.1}
{"reaction": "C#CCCC(=O)Br + ClCl (chlorine) = C#CC(Cl)CC(=O)Br + Cl (hydrogen chloride)", "type": "chlorination of a saturated carbon", "delta_h_kcal_per_mol": -24.5, "delta_g_kcal_per_mol": -23.6}
{"reaction": "C#CCCC(=O)Br + Cl (hydrogen chloride) = C#CCCC(=O)Cl + Br (hydrogen bromide)", "type": "exchange of bromine for chlorine", "delta_h_kcal_per_mol": 1.0, "delta_g_kcal_per_mol": 1.0}
{"reaction": "C#CCCC(=O)Br + ClCl (chlorine) = C#CCC(Cl)C(=O)Br + Cl (hydrogen chloride)", "type": "chlorination of a saturated carbon", "delta_h_kcal_per_mol": -24.2, "delta_g_kcal_per_mol": -23.1}
{"reaction": "C#CCCC(=O)Br + C (methane) = C#CCCC + O=CBr", "type": "exchange of groups with methane", "delta_h_kcal_per_mol": 10.8, "delta_g_kcal_per_mol": 9.3}
{"reaction": "C[Si](C)(C)C1C=CC([Si](C)(C)C)C=C1 + [H][H] (hydrogen) = C[Si](C)(C)C1C=CC([Si](C)(C)C)CC1", "type": "hydrogenation of the C=C bond", "delta_h_kcal_per_mol": -23.9, "delta_g_kcal_per_mol": -14.7}
{"reaction": "C[Si](C)(C)C1C=CC([Si](C)(C)C)C=C1 + Cl (hydrogen chloride) = C[Si](C)(C)C1C=CC([Si](C)(C)C)C(Cl)C1", "type": "addition of hydrogen chloride to the C=C bond", "delta_h_kcal_per_mol": -12.8, "delta_g_kcal_per_mol": -1.4}
{"reaction": "C[Si](C)(C)C1C=CC([Si](C)(C)C)C=C1 + O (water) = C[Si](C)(C)C1C=CC([Si](C)(C)C)C(O)C1", "type": "addition of water to the C=C bond", "delta_h_kcal_per_mol": -7.5, "delta_g_kcal_per_mol": 4.5}
{"reaction": "C[Si](C)(C)C1C=CC([Si](C)(C)C)C=C1 + ClCl (chlorine) = C[Si](C)(C)C1C=CC(Cl)([Si](C)(C)C)C=C1 + Cl (hydrogen chloride)", "type": "chlorination of a saturated carbon", "delta_h_kcal_per_mol": -33.1, "delta_g_kcal_per_mol": -32.8}
{"reaction": "C[Si](C)(C)C1C=CC([Si](C)(C)C)C=C1 + ClCl (chlorine) = C[Si](C)(C)C1C=CC([Si](C)(C)CCl)C=C1 + Cl (hydrogen chloride)", "type": "chlorination of a saturated carbon", "delta_h_kcal_per_mol": -25.9, "delta_g_kcal_per_mol": -25.6}
{"reaction": "C[Si](C)(C)C1C=CC([Si](C)(C)C)C=C1 + BrBr (bromine) = C[Si](C)(C)C1C=CC([Si](C)(C)C)C(Br)C1Br", "type": "addition of bromine to the C=C bond", "delta_h_kcal_per_mol": -26.7, "delta_g_kcal_per_mol": -14.4}
{"reaction": "C[Si](C)(C)C1C=CC([Si](C)(C)C)C=C1 + Br (hydrogen bromide) = C[Si](C)(C)C1C=CC([Si](C)(C)C)C(Br)C1", "type": "addition of hydrogen bromide to the C=C bond", "delta_h_kcal_per_mol": -15.0, "delta_g_kcal_per_mol": -3.5}
{"reaction": "COC(=O)CC(O)CS = COC(=O)C=CCS + O (water)", "type": "loss of water", "delta_h_kcal_per_mol": 12.1, "delta_g_kcal_per_mol": 0.4}
{"reaction": "COC(=O)CC(O)CS + O (water) = CO (methanol) + O=C(O)CC(O)CS", "type": "hydrolysis of the C(=O)-O bond", "delta_h_kcal_per_mol": 5.7, "delta_g_kcal_per_mol": 4.7}
{"reaction": "COC(=O)CC(O)CS + ClCl (chlorine) = O=C(CC(O)CS)OCCl + Cl (hydrogen chloride)", "type": "chlorination of a saturated carbon", "delta_h_kcal_per_mol": -26.1, "delta_g_kcal_per_mol": -25.2}
{"reaction": "COC(=O)CC(O)CS + C (methane) = COC(=O)CC(C)O + CS (methanethiol)", "type": "exchange of groups with methane", "delta_h_kcal_per_mol": 3.5, "delta_g_kcal_per_mol": 1.4}
{"reaction": "COC(=O)CC(O)CS + C (methane) = CCC(=O)OC + OCCS", "type": "exchange of groups with methane", "delta_h_kcal_per_mol": 7.4, "delta_g_kcal_per_mol": 4.7}
{"reaction": "COC(=O)CC(O)CS + ClCl (chlorine) = COC(=O)C(Cl)C(O)CS + Cl (hydrogen chloride)", "type": "chlorination of a saturated carbon", "delta_h_kcal_per_mol": -23.9, "delta_g_kcal_per_mol": -23.4}
{"reaction": "COC(=O)CC(O)CS = COC(=O)CC(=O)CS + [H][H] (hydrogen)", "type": "loss of hydrogen from the alcohol", "delta_h_kcal_per_mol": 18.7, "delta_g_kcal_per_mol": 9.5}
{"reaction": "COC(=O)CC(O)CS = COC(=O)CC=CS + O (water)", "type": "loss of water", "delta_h_kcal_per_mol": 12.7, "delta_g_kcal_per_mol": 1.6}
{"reaction": "CC(C)CC(N)CN + ClCl (chlorine) = CC(C)CC(N)(Cl)CN + Cl (hydrogen chloride)", "type": "chlorination of a saturated carbon", "delta_h_kcal_per_mol": -37.7, "delta_g_kcal_per_mol": -36.3}
{"reaction": "CC(C)CC(N)CN + ClCl (chlorine) = CC(C)C(Cl)C(N)CN + Cl (hydrogen chloride)", "type": "chlorination of a saturated carbon", "delta_h_kcal_per_mol": -32.1, "delta_g_kcal_per_mol": -30.9}
{"reaction": "CC(C)CC(N)CN + C (methane) = CC(C)CCN + CCN (ethylamine)", "type": "exchange of groups with methane", "delta_h_kcal_per_mol": 6.6, "delta_g_kcal_per_mol": 4.2}
{"reaction": "CC(C)CC(N)CN + C (methane) = CCC(C)C + NCCN", "type": "exchange of groups with methane", "delta_h_kcal_per_mol": 5.6, "delta_g_kcal_per_mol": 3.4}
{"reaction": "NCCC(O)CCN = NCC=CCCN + O (water)", "type": "loss of water", "delta_h_kcal_per_mol": 13.5, "delta_g_kcal_per_mol": 1.1}
{"reaction": "NCCC(O)CCN + C (methane) = CC(O)CCN + CCN (ethylamine)", "type": "exchange of groups with methane", "delta_h_kcal_per_mol": 3.1, "delta_g_kcal_per_mol": 1.0}
{"reaction": "NCCC(O)CCN + C (methane) = CCC(O)CCN + CN (methylamine)", "type": "exchange of groups with methane", "delta_h_kcal_per_mol": 5.0, "delta_g_kcal_per_mol": 2.9}
{"reaction": "NCCC(O)CCN = NCCC(=O)CCN + [H][H] (hydrogen)", "type": "loss of hydrogen from the alcohol", "delta_h_kcal_per_mol": 14.1, "delta_g_kcal_per_mol": 5.3}
{"reaction": "NCCC(O)CCN + ClCl (chlorine) = NCCC(O)(Cl)CCN + Cl (hydrogen chloride)", "type": "chlorination of a saturated carbon", "delta_h_kcal_per_mol": -35.7, "delta_g_kcal_per_mol": -34.6}
{"reaction": "NCCC(O)CCN + ClCl (chlorine) = NCCC(O)C(Cl)CN + Cl (hydrogen chloride)", "type": "chlorination of a saturated carbon", "delta_h_kcal_per_mol": -30.0, "delta_g_kcal_per_mol": -29.4}
{"reaction": "CC(=O)Oc1cnc(S(C)(=O)=O)cn1 + O (water) = CC(=O)O (acetic acid) + CS(=O)(=O)c1cnc(O)cn1", "type": "hydrolysis of the C(=O)-O bond", "delta_h_kcal_per_mol": -6.5, "delta_g_kcal_per_mol": -7.7}
{"reaction": "CC(=O)Oc1cnc(S(C)(=O)=O)cn1 + O[N+](=O)[O-] (nitric acid) = CC(=O)Oc1ncc(S(C)(=O)=O)nc1[N+](=O)[O-] + O (water)", "type": "nitration of the aromatic ring with nitric acid", "delta_h_kcal_per_mol": -22.6, "delta_g_kcal_per_mol": -20.5}
{"reaction": "CC(=O)Oc1cnc(S(C)(=O)=O)cn1 + O[N+](=O)[O-] (nitric acid) = CC(=O)Oc1cnc(S(C)(=O)=O)c([N+](=O)[O-])n1 + O (water)", "type": "nitration of the aromatic ring with nitric acid", "delta_h_kcal_per_mol": -18.6, "delta_g_kcal_per_mol": -16.8}
{"reaction": "CC(=O)Oc1cnc(S(C)(=O)=O)cn1 + ClCl (chlorine) = CS(=O)(=O)c1cnc(OC(=O)CCl)cn1 + Cl (hydrogen chloride)", "type": "chlorination of a saturated carbon", "delta_h_kcal_per_mol": -21.9, "delta_g_kcal_per_mol": -20.9}
{"reaction": "CC(=O)Oc1cnc(S(C)(=O)=O)cn1 + ClCl (chlorine) = CC(=O)Oc1ncc(S(C)(=O)=O)nc1Cl + Cl (hydrogen chloride)", "type": "chlorination of the aromatic ring", "delta_h_kcal_per_mol": -28.5, "delta_g_kcal_per_mol": -27.7}
{"reaction": "CC(=O)Oc1cnc(S(C)(=O)=O)cn1 + ClCl (chlorine) = CC(=O)Oc1cnc(S(=O)(=O)CCl)cn1 + Cl (hydrogen chloride)", "type": "chlorination of a saturated carbon", "delta_h_kcal_per_mol": -22.9, "delta_g_kcal_per_mol": -22.1}
{"reaction": "CC(=O)Oc1cnc(S(C)(=O)=O)cn1 + ClCl (chlorine) = CC(=O)Oc1cnc(S(C)(=O)=O)c(Cl)n1 + Cl (hydrogen chloride)", "type": "chlorination of the aromatic ring", "delta_h_kcal_per_mol": -25.3, "delta_g_kcal_per_mol": -24.4}
{"reaction": "CC(=O)Oc1cnc(S(C)(=O)=O)cn1 + C (methane) = CC (ethane) + CS(=O)(=O)c1cnc(OC=O)cn1", "type": "exchange of groups with methane", "delta_h_kcal_per_mol": 11.2, "delta_g_kcal_per_mol": 10.8}
{"reaction": "CCCP(CCOC1CCc2c(Cl)ccnc21)c1ccccc1 + ClCl (chlorine) = CCCP(CCOC1(Cl)CCc2c(Cl)ccnc21)c1ccccc1 + Cl (hydrogen chloride)", "type": "chlorination of a saturated carbon", "delta_h_kcal_per_mol": -33.5, "delta_g_kcal_per_mol": -32.0}
{"reaction": "CCCP(CCOC1CCc2c(Cl)ccnc21)c1ccccc1 + ClCl (chlorine) = CCCP(CCOC1CCc2c(Cl)ccnc21)c1ccc(Cl)cc1 + Cl (hydrogen chloride)", "type": "chlorination of the aromatic ring", "delta_h_kcal_per_mol": -31.3, "delta_g_kcal_per_mol": -29.8}
{"reaction": "CCCP(CCOC1CCc2c(Cl)ccnc21)c1ccccc1 + ClCl (chlorine) = CCCP(c1ccccc1)C(Cl)COC1CCc2c(Cl)ccnc21 + Cl (hydrogen chloride)", "type": "chlorination of a saturated carbon", "delta_h_kcal_per_mol": -29.1, "delta_g_kcal_per_mol": -27.9}
{"reaction": "CCCP(CCOC1CCc2c(Cl)ccnc21)c1ccccc1 + C (methane) = CCCP(CC)c1ccccc1 + COC1CCc2c(Cl)ccnc21", "type": "exchange of groups with methane", "delta_h_kcal_per_mol": 7.0, "delta_g_kcal_per_mol": 2.3}
{"reaction": "CCCP(CCOC1CCc2c(Cl)ccnc21)c1ccccc1 + O[N+](=O)[O-] (nitric acid) = CCCP(CCOC1CCc2c1ncc([N+](=O)[O-])c2Cl)c1ccccc1 + O (water)", "type": "nitration of the aromatic ring with nitric acid", "delta_h_kcal_per_mol": -21.7, "delta_g_kcal_per_mol": -19.7}
{"reaction": "CCCP(CCOC1CCc2c(Cl)ccnc21)c1ccccc1 + C (methane) = CC (ethane) + CCP(CCOC1CCc2c(Cl)ccnc21)c1ccccc1", "type": "exchange of groups with methane", "delta_h_kcal_per_mol": 1.2, "delta_g_kcal_per_mol": 0.5}
{"reaction": "CCCP(CCOC1CCc2c(Cl)ccnc21)c1ccccc1 + O[N+](=O)[O-] (nitric acid) = CCCP(CCOC1CCc2c(Cl)ccnc21)c1ccccc1[N+](=O)[O-] + O (water)", "type": "nitration of the aromatic ring with nitric acid", "delta_h_kcal_per_mol": -29.4, "delta_g_kcal_per_mol": -26.8}
{"reaction": "CCCP(CCOC1CCc2c(Cl)ccnc21)c1ccccc1 + ClCl (chlorine) = CCCP(CCOC1CCc2c(Cl)ccnc21)c1cccc(Cl)c1 + Cl (hydrogen chloride)", "type": "chlorination of the aromatic ring", "delta_h_kcal_per_mol": -29.1, "delta_g_kcal_per_mol": -28.5}